Conformers, calculated (gas phase, atoms numbered as in the SMILES, hydrogens last, ±0.1 kcal/mol):

**CCO[C@@H]1N[C@H]2CCSCC[C@@H]2[C@@H](C(F)F)N1**

| conformer | shape | energy above the lowest (kcal/mol) |
| --- | --- | --- |
| 1 | C1-C2-O3-C4 -178°; C2-O3-C4-N5 -65°; C12-C13-C14-F15 173°; O3 on C4 axial; C7 on C6 equatorial; C11 on C12 equatorial; C14 on C13 equatorial | 0.00 |
| 2 | C1-C2-O3-C4 101°; C2-O3-C4-N5 -67°; C12-C13-C14-F15 172°; O3 on C4 axial; C7 on C6 equatorial; C11 on C12 equatorial; C14 on C13 equatorial | 1.02 |
| 3 | C1-C2-O3-C4 -180°; C2-O3-C4-N5 -63°; C12-C13-C14-F15 38°; O3 on C4 axial; C7 on C6 equatorial; C11 on C12 equatorial; C14 on C13 equatorial | 1.19 |
| 4 | C1-C2-O3-C4 87°; C2-O3-C4-N5 -162°; C12-C13-C14-F15 179°; O3 on C4 axial; C7 on C6 equatorial; C11 on C12 equatorial; C14 on C13 equatorial | 1.72 |
| 5 | C1-C2-O3-C4 -86°; C2-O3-C4-N5 -75°; C12-C13-C14-F15 -179°; O3 on C4 axial; C7 on C6 equatorial; C11 on C12 equatorial; C14 on C13 equatorial | 1.78 |

**CCO[C@@H]1N[C@@H]2NCC[C@@H](/C=N\c3cnnc4scnc34)[C@H]2N1**

| conformer | shape | energy above the lowest (kcal/mol) |
| --- | --- | --- |
| 1 | C1-C2-O3-C4 -70°; C2-O3-C4-N5 -59°; C9-C10-C11-N12 -149°; C11-N12-C13-C14 -112°; N5 on C6 equatorial; C11 on C10 axial; N23 on C22 equatorial | 0.00 |
| 2 | C1-C2-O3-C4 -179°; C2-O3-C4-N5 -170°; C9-C10-C11-N12 -145°; C11-N12-C13-C14 83°; N5 on C6 equatorial; C11 on C10 axial; N23 on C22 equatorial | 0.24 |
| 3 | C1-C2-O3-C4 -177°; C2-O3-C4-N5 60°; C9-C10-C11-N12 -123°; C11-N12-C13-C14 119°; hydrogen bond N23-H···N20 2.26 Å | 0.97 |
| 4 | C1-C2-O3-C4 -109°; C2-O3-C4-N5 51°; C9-C10-C11-N12 -146°; C11-N12-C13-C14 -111°; N5 on C6 equatorial; C11 on C10 axial; N23 on C22 equatorial | 1.35 |
| 5 | C1-C2-O3-C4 -178°; C2-O3-C4-N5 -170°; C9-C10-C11-N12 -143°; C11-N12-C13-C14 -118°; N5 on C6 equatorial; C11 on C10 axial; N23 on C22 equatorial | 1.47 |